Acidities (computed, gas phase, 298.15 K, ±0.5 kcal/mol)

NC(=O)CC(O)C(O)F:

ion formed	atom	deprotonation enthalpy (kcal/mol)
NC(=O)CC(O)C([O-])F	O	339.1
NC(=O)CC([O-])C(O)F	O	340.5
[NH-]C(=O)CC(O)C(O)F	N	341.5
NC(=O)[CH-]C(O)C(O)F	C	354.2

C=CNC(C#N)C(=O)O:

ion formed	atom	deprotonation enthalpy (kcal/mol)
C=CNC(C#N)C(=O)[O-]	O	320.5
C=CN[C-](C#N)C(=O)O	C	333.6
C=C[N-]C(C#N)C(=O)O	N	338.5

CC(CC1CC1)S(C)(=O)=O:

ion formed	atom	deprotonation enthalpy (kcal/mol)
[CH2-]S(=O)(=O)C(C)CC1CC1	C	365.7
C[C-](CC1CC1)S(C)(=O)=O	C	369.3

C#CC1CCCC(F)C1:

ion formed	atom	deprotonation enthalpy (kcal/mol)
[C-]#CC1CCCC(F)C1	C	374.7

CC(C)c1cccc2ccc(CN)cc12:

ion formed	atom	deprotonation enthalpy (kcal/mol)
CC(C)c1cccc2ccc(C[NH-])cc12	N	386.5

COOC(C)CC(=O)O:

ion formed	atom	deprotonation enthalpy (kcal/mol)
COOC(C)CC(=O)[O-]	O	341.0
COOC(C)[CH-]C(=O)O	C	358.8

O=Cc1c[nH]c(Cl)n1:

ion formed	atom	deprotonation enthalpy (kcal/mol)
O=Cc1c[n-]c(Cl)n1	N	325.2

CON1CCOC(NC(C)=O)C1:

ion formed	atom	deprotonation enthalpy (kcal/mol)
CON1CCOC([N-]C(C)=O)C1	N	352.6
[CH2-]C(=O)NC1CN(OC)CCO1	C	370.9

NCOC(=O)C(N)Cl:

ion formed	atom	deprotonation enthalpy (kcal/mol)
NCOC(=O)[C-](N)Cl	C	366.9

NC(=O)c1cncc(O)c1:

ion formed	atom	deprotonation enthalpy (kcal/mol)
NC(=O)c1cncc([O-])c1	O	336.8
[NH-]C(=O)c1cncc(O)c1	N	348.4

ON=Cc1c[nH]cn1:

ion formed	atom	deprotonation enthalpy (kcal/mol)
ON=Cc1c[n-]cn1	N	332.3
[O-]N=Cc1c[nH]cn1	O	358.6

CC(=O)CC(O)C(=O)CCO:

ion formed	atom	deprotonation enthalpy (kcal/mol)
CC(=O)CC([O-])C(=O)CCO	O	343.9
[CH2-]C(=O)CC(O)C(=O)CCO	C	344.8
CC(=O)CC(O)C(=O)[CH-]CO	C	344.9
CC(=O)C[C-](O)C(=O)CCO	C	345.9
CC(=O)[CH-]C(O)C(=O)CCO	C	345.9